Computed bond strengths (isolated molecules, 298.15 K, ±2 kJ/mol):

**CC(=O)NN1CCC(Br)CC1=O**

{"bond": "C-H", "radicals_formed": "[CH2]C(=O)NN1CCC(Br)CC1=O + [H]", "bond_dissociation_enthalpy_kj_per_mol": 411}
{"bond": "C-H", "radicals_formed": "CC(=O)NN1CC[C](Br)CC1=O + [H]", "bond_dissociation_enthalpy_kj_per_mol": 410}
{"bond": "C-H", "radicals_formed": "CC(=O)NN1C[CH]C(Br)CC1=O + [H]", "bond_dissociation_enthalpy_kj_per_mol": 408}
{"bond": "N-H", "radicals_formed": "CC(=O)[N]N1CCC(Br)CC1=O + [H]", "bond_dissociation_enthalpy_kj_per_mol": 404}
{"bond": "C-H", "radicals_formed": "CC(=O)NN1[CH]CC(Br)CC1=O + [H]", "bond_dissociation_enthalpy_kj_per_mol": 394}
{"bond": "C-H", "radicals_formed": "CC(=O)NN1CCC(Br)[CH]C1=O + [H]", "bond_dissociation_enthalpy_kj_per_mol": 388}
{"bond": "C-C", "radicals_formed": "[CH3] + O=[C]NN1CCC(Br)CC1=O", "bond_dissociation_enthalpy_kj_per_mol": 375}
{"bond": "N-N", "radicals_formed": "CC([NH])=O + O=C1CC(Br)CC[N]1", "bond_dissociation_enthalpy_kj_per_mol": 345}
{"bond": "C-N", "radicals_formed": "C[C]=O + [NH]N1CCC(Br)CC1=O", "bond_dissociation_enthalpy_kj_per_mol": 319}
{"bond": "C-Br", "radicals_formed": "CC(=O)NN1CC[CH]CC1=O + [Br]", "bond_dissociation_enthalpy_kj_per_mol": 297}

**CCCC=NCF**

{"bond": "C-F", "radicals_formed": "[CH2]N=CCCC + [F]", "bond_dissociation_enthalpy_kj_per_mol": 441}
{"bond": "C-H", "radicals_formed": "[CH2]CCC=NCF + [H]", "bond_dissociation_enthalpy_kj_per_mol": 424}
{"bond": "C-H", "radicals_formed": "CCC[C]=NCF + [H]", "bond_dissociation_enthalpy_kj_per_mol": 415}
{"bond": "C-H", "radicals_formed": "C[CH]CC=NCF + [H]", "bond_dissociation_enthalpy_kj_per_mol": 414}
{"bond": "C-C", "radicals_formed": "[CH2]CC + [CH]=NCF", "bond_dissociation_enthalpy_kj_per_mol": 390}
{"bond": "C-C", "radicals_formed": "[CH3] + [CH2]CC=NCF", "bond_dissociation_enthalpy_kj_per_mol": 378}
{"bond": "C-H", "radicals_formed": "CC[CH]C=NCF + [H]", "bond_dissociation_enthalpy_kj_per_mol": 368}
{"bond": "C-H", "radicals_formed": "CCCC=N[CH]F + [H]", "bond_dissociation_enthalpy_kj_per_mol": 360}
{"bond": "C-N", "radicals_formed": "CCCC=[N] + [CH2]F", "bond_dissociation_enthalpy_kj_per_mol": 339}
{"bond": "C-C", "radicals_formed": "[CH2]C + [CH2]C=NCF", "bond_dissociation_enthalpy_kj_per_mol": 327}

**NC1=CCCS1(=O)=O**

{"bond": "C-H", "radicals_formed": "NC1=[C]CCS1(=O)=O + [H]", "bond_dissociation_enthalpy_kj_per_mol": 473}
{"bond": "C-N", "radicals_formed": "[NH2] + O=S1(=O)[C]=CCC1", "bond_dissociation_enthalpy_kj_per_mol": 454}
{"bond": "C-H", "radicals_formed": "NC1=CC[CH]S1(=O)=O + [H]", "bond_dissociation_enthalpy_kj_per_mol": 418}
{"bond": "N-H", "radicals_formed": "[NH]C1=CCCS1(=O)=O + [H]", "bond_dissociation_enthalpy_kj_per_mol": 374}
{"bond": "C-H", "radicals_formed": "NC1=C[CH]CS1(=O)=O + [H]", "bond_dissociation_enthalpy_kj_per_mol": 352}

**CBr**

{"bond": "C-H", "radicals_formed": "[CH2]Br + [H]", "bond_dissociation_enthalpy_kj_per_mol": 421}
{"bond": "C-Br", "radicals_formed": "[CH3] + [Br]", "bond_dissociation_enthalpy_kj_per_mol": 294}

**N#Cc1ccnc(-c2ccc(C(F)(F)F)cc2)n1**

{"bond": "C-C", "radicals_formed": "[C]#N + FC(F)(F)c1ccc(-c2n[c]ccn2)cc1", "bond_dissociation_enthalpy_kj_per_mol": 514}
{"bond": "C-C", "radicals_formed": "N#Cc1ccn[c]n1 + FC(F)(F)c1cc[c]cc1", "bond_dissociation_enthalpy_kj_per_mol": 497}
{"bond": "C-F", "radicals_formed": "N#Cc1ccnc(-c2ccc([C](F)F)cc2)n1 + [F]", "bond_dissociation_enthalpy_kj_per_mol": 489}
{"bond": "C-H", "radicals_formed": "N#Cc1[c]cnc(-c2ccc(C(F)(F)F)cc2)n1 + [H]", "bond_dissociation_enthalpy_kj_per_mol": 487}
{"bond": "C-H", "radicals_formed": "N#Cc1ccnc(-c2[c]cc(C(F)(F)F)cc2)n1 + [H]", "bond_dissociation_enthalpy_kj_per_mol": 479}
{"bond": "C-H", "radicals_formed": "N#Cc1ccnc(-c2c[c]c(C(F)(F)F)cc2)n1 + [H]", "bond_dissociation_enthalpy_kj_per_mol": 478}
{"bond": "C-C", "radicals_formed": "N#Cc1ccnc(-c2cc[c]cc2)n1 + F[C](F)F", "bond_dissociation_enthalpy_kj_per_mol": 461}
{"bond": "C-H", "radicals_formed": "N#Cc1c[c]nc(-c2ccc(C(F)(F)F)cc2)n1 + [H]", "bond_dissociation_enthalpy_kj_per_mol": 449}

**NC(C=O)C(=O)NCBr**

{"bond": "N-H", "radicals_formed": "NC(C=O)C(=O)[N]CBr + [H]", "bond_dissociation_enthalpy_kj_per_mol": 478}
{"bond": "N-H", "radicals_formed": "[NH]C(C=O)C(=O)NCBr + [H]", "bond_dissociation_enthalpy_kj_per_mol": 429}
{"bond": "C-N", "radicals_formed": "NC([C]=O)C=O + [NH]CBr", "bond_dissociation_enthalpy_kj_per_mol": 424}
{"bond": "C-N", "radicals_formed": "[NH]C(=O)C(N)C=O + [CH2]Br", "bond_dissociation_enthalpy_kj_per_mol": 423}
{"bond": "C-H", "radicals_formed": "NC(C=O)C(=O)N[CH]Br + [H]", "bond_dissociation_enthalpy_kj_per_mol": 400}
{"bond": "C-H", "radicals_formed": "NC([C]=O)C(=O)NCBr + [H]", "bond_dissociation_enthalpy_kj_per_mol": 392}
{"bond": "C-N", "radicals_formed": "[NH2] + O=C[CH]C(=O)NCBr", "bond_dissociation_enthalpy_kj_per_mol": 333}
{"bond": "C-C", "radicals_formed": "N[CH]C(=O)NCBr + [CH]=O", "bond_dissociation_enthalpy_kj_per_mol": 301}
{"bond": "C-H", "radicals_formed": "N[C](C=O)C(=O)NCBr + [H]", "bond_dissociation_enthalpy_kj_per_mol": 299}
{"bond": "C-C", "radicals_formed": "N[CH]C=O + O=[C]NCBr", "bond_dissociation_enthalpy_kj_per_mol": 282}
{"bond": "C-Br", "radicals_formed": "[CH2]NC(=O)C(N)C=O + [Br]", "bond_dissociation_enthalpy_kj_per_mol": 267}

**Clc1ncco1**

{"bond": "C-H", "radicals_formed": "Clc1nc[c]o1 + [H]", "bond_dissociation_enthalpy_kj_per_mol": 510}
{"bond": "C-H", "radicals_formed": "Clc1n[c]co1 + [H]", "bond_dissociation_enthalpy_kj_per_mol": 500}
{"bond": "C-Cl", "radicals_formed": "[Cl] + [c]1ncco1", "bond_dissociation_enthalpy_kj_per_mol": 416}

**CC(C)(C)C1CC(Br)CCC1=O**

{"bond": "C-H", "radicals_formed": "[CH2]C(C)(C)C1CC(Br)CCC1=O + [H]", "bond_dissociation_enthalpy_kj_per_mol": 425}
{"bond": "C-H", "radicals_formed": "CC(C)(C)C1C[C](Br)CCC1=O + [H]", "bond_dissociation_enthalpy_kj_per_mol": 410}
{"bond": "C-H", "radicals_formed": "CC(C)(C)C1CC(Br)[CH]CC1=O + [H]", "bond_dissociation_enthalpy_kj_per_mol": 400}
{"bond": "C-H", "radicals_formed": "CC(C)(C)C1[CH]C(Br)CCC1=O + [H]", "bond_dissociation_enthalpy_kj_per_mol": 400}
{"bond": "C-H", "radicals_formed": "CC(C)(C)C1CC(Br)C[CH]C1=O + [H]", "bond_dissociation_enthalpy_kj_per_mol": 389}
{"bond": "C-H", "radicals_formed": "CC(C)(C)[C]1CC(Br)CCC1=O + [H]", "bond_dissociation_enthalpy_kj_per_mol": 376}
{"bond": "C-C", "radicals_formed": "[CH3] + C[C](C)C1CC(Br)CCC1=O", "bond_dissociation_enthalpy_kj_per_mol": 358}
{"bond": "C-C", "radicals_formed": "C[C](C)C + O=C1[CH]CC(Br)CC1", "bond_dissociation_enthalpy_kj_per_mol": 320}
{"bond": "C-Br", "radicals_formed": "CC(C)(C)C1C[CH]CCC1=O + [Br]", "bond_dissociation_enthalpy_kj_per_mol": 301}